Reaction enthalpies from bond strengths (calculated, isolated molecules, 298.15 K, bond dissociation enthalpies in kJ/mol, ±2 kJ/mol)

O=CCCCCCl + BrBr (bromine) -> O=C(Br)CCCCCl + Br (hydrogen bromide); broken C-H in O=CCCCCCl 374, Br-Br in BrBr (bromine) 192; formed C-Br in O=C(Br)CCCCCl 292, H-Br in Br (hydrogen bromide) 365; ΔH 566 - 657 = -91 kJ/mol

O=CCCCS + F (hydrogen fluoride) -> O=CCCF + CS (methanethiol); broken C-C in O=CCCCS 350, F-H in F (hydrogen fluoride) 570; formed C-F in O=CCCF 468, C-H in CS (methanethiol) 397; ΔH 920 - 865 = 55 kJ/mol

O=CCCC[SiH3] + O (water) -> O=CCC(O)C[SiH3] + [H][H] (hydrogen); broken C-H in O=CCCC[SiH3] 406, O-H in O (water) 496; formed C-O in O=CCC(O)C[SiH3] 401, H-H in [H][H] (hydrogen) 435; ΔH 902 - 836 = 66 kJ/mol

C#CC(CO)CCCl + O (water) -> OCO + C#CCCCCl; broken C-C in C#CC(CO)CCCl 323, O-H in O (water) 496; formed C-O in OCO 413, C-H in C#CCCCCl 377; ΔH 819 - 790 = 29 kJ/mol

C#CCCC(Cl)CO + OO (hydrogen peroxide) -> C#CCCO ((2-hydroxyethyl)acetylene) + OCC(O)Cl; broken C-C in C#CCCC(Cl)CO 382, O-O in OO (hydrogen peroxide) 210; formed C-O in C#CCCO ((2-hydroxyethyl)acetylene) 402, C-O in OCC(O)Cl 414; ΔH 592 - 816 = -224 kJ/mol